## Conformers, computed (gas phase, atoms numbered as in the SMILES, hydrogens last, machine-learned potential, ±0.4 kJ/mol)

### C=C[C@@H](CC)OC/C=C\C(=O)O

conformer: shape | energy above the lowest (kJ/mol)
1: C1-C2-C3-C4 120°; C2-C3-C4-C5 -64°; C2-C3-O6-C7 71°; C3-O6-C7-C8 76°; O6-C7-C8-C9 -173° | 0.0
2: C1-C2-C3-C4 120°; C2-C3-C4-C5 -176°; C2-C3-O6-C7 71°; C3-O6-C7-C8 -179°; O6-C7-C8-C9 -179° | 2.3
3: C1-C2-C3-C4 109°; C2-C3-C4-C5 -68°; C2-C3-O6-C7 161°; C3-O6-C7-C8 -174°; O6-C7-C8-C9 -180° | 3.8
4: C1-C2-C3-C4 110°; C2-C3-C4-C5 -69°; C2-C3-O6-C7 157°; C3-O6-C7-C8 -179°; O6-C7-C8-C9 -178° | 3.9

### C=C[C@@H](CC)OC/C=C\C(=O)OC

1: C1-C2-C3-C4 121°; C2-C3-C4-C5 -176°; C2-C3-O6-C7 70°; C3-O6-C7-C8 176°; O6-C7-C8-C9 -179° | 0.0
2: C1-C2-C3-C4 120°; C2-C3-C4-C5 -65°; C2-C3-O6-C7 68°; C3-O6-C7-C8 176°; O6-C7-C8-C9 -180° | 0.6
3: C1-C2-C3-C4 114°; C2-C3-C4-C5 60°; C2-C3-O6-C7 67°; C3-O6-C7-C8 176°; O6-C7-C8-C9 -180° | 3.4
4: C1-C2-C3-C4 -110°; C2-C3-C4-C5 -172°; C2-C3-O6-C7 81°; C3-O6-C7-C8 78°; O6-C7-C8-C9 -175° | 4.4

### C=C[C@@H](CC)OC/C=C/C1CC1

1: C1-C2-C3-C4 120°; C2-C3-C4-C5 -178°; C2-C3-O6-C7 68°; C3-O6-C7-C8 168°; O6-C7-C8-C9 120° | 0.0
2: C1-C2-C3-C4 116°; C2-C3-C4-C5 -177°; C2-C3-O6-C7 71°; C3-O6-C7-C8 179°; O6-C7-C8-C9 0° | 0.2
3: C1-C2-C3-C4 114°; C2-C3-C4-C5 60°; C2-C3-O6-C7 66°; C3-O6-C7-C8 68°; O6-C7-C8-C9 -120° | 0.4
4: C1-C2-C3-C4 114°; C2-C3-C4-C5 60°; C2-C3-O6-C7 68°; C3-O6-C7-C8 68°; O6-C7-C8-C9 -120° | 2.6
5: C1-C2-C3-C4 6°; C2-C3-C4-C5 179°; C2-C3-O6-C7 -67°; C3-O6-C7-C8 173°; O6-C7-C8-C9 -122° | 5.9